Isomers, calculated (isolated molecules, 298.15 K)

C6H14N3O2P (±0.01 eV):

isomer: ΔH relative to the lowest isomer listed (eV)
- CP(C)[C@H]1N[C@@H]([N+](=O)[O-])[C@@H]1CN: 0.101
- CP(C)[C@H]1N[C@@H]([N+](=O)[O-])[C@H]1CN: 0.167
- CP(C)[C@H]1N[C@H]([N+](=O)[O-])[C@@H]1CN: 0.000
- CP(C)[C@H]1N[C@H]([N+](=O)[O-])[C@H]1CN: 0.100

C8H15NO3Si (±0.02 eV):

- C=C(CO/C=C/[N+](=O)[O-])[Si](C)(C)C: 5.195
- C[Si](C)(C)[C@H]1COC(=O)[C@@H]1C(N)=O: 0.000
- COC(=O)C[C@](O)(C#N)[Si](C)(C)C: 1.146
- CC(=O)O[C@](O)(C#N)C[Si](C)(C)C: 0.817
- C[Si](C)(C)C[C@](O)(C#N)CC(=O)O: 0.659

C7H9NO4 (±0.01 eV):

- O=C(/C=C(\O)C1CC1)C[N+](=O)[O-]: 0.000
- O=C(/C=C(/O)C1CC1)C[N+](=O)[O-]: 0.392

C8H17N3O3 (±0.01 eV):

- NC[C@H]1N[C@@H](CCO)C[C@@H](C(=O)O)N1: 0.000
- NC[C@H]1N[C@H](CCO)C[C@@H](C(=O)O)N1: 0.209
- NC[C@H]1N[C@H](CCO)C[C@H](C(=O)O)N1: 0.183
- NC[C@H]1N[C@@H](CCO)C[C@H](C(=O)O)N1: 0.022